## Calculated electron affinities of radicals (gas phase, 298.15 K, machine-learned potential, ±0.5 kcal/mol)

| radical | anion | electron affinity (kcal/mol) |
| --- | --- | --- |
| C[CH]C(=O)CC(C)(C)C | C[CH-]C(=O)CC(C)(C)C | 39.7 |
| CCC(=O)[CH]C(C)(C)C | CCC(=O)[CH-]C(C)(C)C | 42.7 |